Heats of reaction (calculated, gas phase, 298.15 K, from a machine-learned potential, ±3 kJ/mol)

reaction,type,heat of reaction (kJ/mol)
NC(=O)c1ccnc(C(N)=O)c1 + O ⇌ N + NC(=O)c1cc(C(=O)O)ccn1,hydrolysis of the C(=O)-N bond,6.4
NC(=O)c1ccnc(C(N)=O)c1 + ClCl ⇌ NC(=O)c1cc(C(N)=O)c(Cl)cn1 + Cl,chlorination of the aromatic ring,-102.3
NC(=O)c1ccnc(C(N)=O)c1 + C ⇌ Cc1ccnc(C(N)=O)c1 + NC=O,exchange of groups with methane,27.4
NC(=O)c1ccnc(C(N)=O)c1 + O[N+](=O)[O-] ⇌ NC(=O)c1cc(C(N)=O)c([N+](=O)[O-])cn1 + O,nitration of the aromatic ring with nitric acid,-89.8
NC(=O)c1ccnc(C(N)=O)c1 + O[N+](=O)[O-] ⇌ NC(=O)c1ccnc(C(N)=O)c1[N+](=O)[O-] + O,nitration of the aromatic ring with nitric acid,-78.1
NC(=O)c1ccnc(C(N)=O)c1 + ClCl ⇌ NC(=O)c1cc(Cl)nc(C(N)=O)c1 + Cl,chlorination of the aromatic ring,-124.6
NC(=O)c1ccnc(C(N)=O)c1 + O ⇌ N + NC(=O)c1ccnc(C(=O)O)c1,hydrolysis of the C(=O)-N bond,16.9
NC(=O)c1ccnc(C2CC2)c1 + [H][H] ⇌ CC(C)c1cc(C(N)=O)ccn1,opening of the three-membered ring with hydrogen,-148.4
NC(=O)c1ccnc(C2CC2)c1 + C ⇌ Cc1ccnc(C2CC2)c1 + NC=O,exchange of groups with methane,35.0
NC(=O)c1ccnc(C2CC2)c1 + O[N+](=O)[O-] ⇌ NC(=O)c1cc(C2CC2)nc([N+](=O)[O-])c1 + O,nitration of the aromatic ring with nitric acid,-122.4
NC(=O)c1ccnc(C2CC2)c1 + O ⇌ N + O=C(O)c1ccnc(C2CC2)c1,hydrolysis of the C(=O)-N bond,1.8
NC(=O)c1ccnc(C2CC2)c1 + ClCl ⇌ NC(=O)c1ccnc(C2CC2)c1Cl + Cl,chlorination of the aromatic ring,-106.9
NC(=O)c1ccnc(C2CC2)c1 + ClCl ⇌ NC(=O)c1cc(C2CC2)ncc1Cl + Cl,chlorination of the aromatic ring,-105.8
NC(=O)c1ccnc(C2CC2)c1 + [H][H] ⇌ CCCc1cc(C(N)=O)ccn1,opening of the three-membered ring with hydrogen,-142.5
NC(=O)c1ccnc(C2CC2)c1 + O[N+](=O)[O-] ⇌ NC(=O)c1ccnc(C2CC2)c1[N+](=O)[O-] + O,nitration of the aromatic ring with nitric acid,-97.2
NC(=O)c1ccnc(CO)c1 + ClCl ⇌ NC(=O)c1ccnc(C(O)Cl)c1 + Cl,chlorination of a saturated carbon,-138.9
NC(=O)c1ccnc(CO)c1 + C ⇌ Cc1ccnc(CO)c1 + NC=O,exchange of groups with methane,24.9
NC(=O)c1ccnc(CO)c1 + O[N+](=O)[O-] ⇌ NC(=O)c1cc(CO)ncc1[N+](=O)[O-] + O,nitration of the aromatic ring with nitric acid,-95.2
NC(=O)c1ccnc(CO)c1 + O[N+](=O)[O-] ⇌ NC(=O)c1ccnc(CO)c1[N+](=O)[O-] + O,nitration of the aromatic ring with nitric acid,-93.0
NC(=O)c1ccnc(CO)c1 + ClCl ⇌ NC(=O)c1ccnc(CO)c1Cl + Cl,chlorination of the aromatic ring,-111.6
NC(=O)c1ccnc(CO)c1 + O ⇌ N + O=C(O)c1ccnc(CO)c1,hydrolysis of the C(=O)-N bond,2.1
NC(=O)c1ccnc(CO)c1 ⇌ NC(=O)c1ccnc(C=O)c1 + [H][H],loss of hydrogen from the alcohol,71.9